Electron affinities of radicals (computed, isolated molecules, 298.15 K, machine-learned potential, ±0.02 eV)

radical,anion,electron affinity (eV)
[CH2]C(=O)C1CC1C=COC(F)(F)F,[CH2-]C(=O)C1CC1C=COC(F)(F)F,2.212
CC(=O)[C]1CC1C=COC(F)(F)F,CC(=O)[C-]1CC1C=COC(F)(F)F,2.101
COC1[N]c2nnncc2C1Cl,COC1[N-]c2nnncc2C1Cl,3.345
CC([O])=CC(=O)Cc1ccc(C)cc1,CC([O-])=CC(=O)Cc1ccc(C)cc1,2.912
CC(O)=CC(=O)[CH]c1ccc(C)cc1,CC(O)=CC(=O)[CH-]c1ccc(C)cc1,2.265
[NH]C(=O)N1CCOC(Cl)C1,[NH-]C(=O)N1CCOC(Cl)C1,2.932